**Conformers, calculated (isolated molecules, atoms numbered as in the SMILES, hydrogens last, ±0.004 eV)**

**CN1C[C@@H]2CC[C@@H](N)C[C@H]2N[C@]1(C(C)(C)C)C(F)(F)F**

conformer	shape	energy above the lowest (eV)
1	C6-C7-N8-H32 -57°; N11-C12-C13-C14 82°; N11-C12-C17-F18 -180°; C1 on N2 equatorial; C5 on C4 equatorial; C9 on C10 equatorial; C13 on C12 equatorial; C17 on C12 axial; C3 on C4 equatorial; N8 on C7 equatorial; N11 on C10 equatorial	0.000
2	C6-C7-N8-H32 64°; N11-C12-C13-C14 -34°; N11-C12-C17-F18 180°; C1 on N2 equatorial; C5 on C4 equatorial; C9 on C10 equatorial; C13 on C12 equatorial; C17 on C12 axial; C3 on C4 equatorial; N8 on C7 equatorial; N11 on C10 equatorial	0.003
3	C6-C7-N8-H32 59°; N11-C12-C13-C14 172°; N11-C12-C17-F18 163°	0.011
4	C6-C7-N8-H32 63°; N11-C12-C13-C14 53°; N11-C12-C17-F18 163°	0.016
5	C6-C7-N8-H32 -61°; N11-C12-C13-C14 -32°; N11-C12-C17-F18 -177°; C1 on N2 equatorial; C5 on C4 equatorial; C9 on C10 equatorial; C13 on C12 equatorial; C17 on C12 axial; C3 on C4 equatorial; N8 on C7 equatorial; N11 on C10 equatorial	0.019

**CN1C[C@@H]2CCC[C@@H](CO)[C@H](C(F)F)[C@@H]21**

conformer	shape	energy above the lowest (eV)
1	C7-C8-C9-O10 65°; C8-C9-O10-H31 -173°; C8-C11-C12-F13 -63°	0.000
2	C7-C8-C9-O10 -164°; C8-C9-O10-H31 -169°; C8-C11-C12-F13 -175°	0.010
3	C7-C8-C9-O10 68°; C8-C9-O10-H31 -180°; C8-C11-C12-F13 152°	0.035
4	C7-C8-C9-O10 58°; C8-C9-O10-H31 81°; C8-C11-C12-F13 72°	0.038
5	C7-C8-C9-O10 -63°; C8-C9-O10-H31 75°; C8-C11-C12-F13 -172°	0.075

**CN1C[C@@H]2CCC[C@H](CO)[C@@H](C(F)F)[C@@H]21**

conformer	shape	energy above the lowest (eV)
1	C7-C8-C9-O10 55°; C8-C9-O10-H31 72°; C8-C11-C12-F13 -54°	0.000
2	C7-C8-C9-O10 -73°; C8-C9-O10-H31 -165°; C8-C11-C12-F13 61°	0.012
3	C7-C8-C9-O10 -80°; C8-C9-O10-H31 -91°; C8-C11-C12-F13 -63°	0.013
4	C7-C8-C9-O10 -169°; C8-C9-O10-H31 80°; C8-C11-C12-F13 81°; hydrogen bond O10-H···N2 1.99 Å	0.048
5	C7-C8-C9-O10 -179°; C8-C9-O10-H31 180°; C8-C11-C12-F13 -167°	0.086

**CN1C[C@@H]2N[C@@H](CNc3ccccc3)CC[C@@H]2C[C@H]1S**

conformer	shape	energy above the lowest (eV)
1	N5-C6-C7-N8 57°; C6-C7-N8-C9 -172°; C7-N8-C9-C10 162°; C18-C19-S20-H45 59°; C1 on N2 equatorial; N5 on C4 equatorial; C16 on C17 axial; S20 on C19 equatorial; C3 on C4 axial; C7 on C6 equatorial; C18 on C17 equatorial	0.000
2	N5-C6-C7-N8 57°; C6-C7-N8-C9 101°; C7-N8-C9-C10 -146°; C18-C19-S20-H45 56°; C1 on N2 equatorial; N5 on C4 equatorial; C16 on C17 axial; S20 on C19 equatorial; C3 on C4 axial; C7 on C6 equatorial; C18 on C17 equatorial	0.057
3	N5-C6-C7-N8 -66°; C6-C7-N8-C9 -179°; C7-N8-C9-C10 163°; C18-C19-S20-H45 -157°; C1 on N2 equatorial; N5 on C4 equatorial; C16 on C17 axial; S20 on C19 equatorial; C3 on C4 axial; C7 on C6 equatorial; C18 on C17 equatorial	0.063
4	N5-C6-C7-N8 -171°; C6-C7-N8-C9 -175°; C7-N8-C9-C10 166°; C18-C19-S20-H45 58°; C1 on N2 equatorial; N5 on C4 equatorial; C16 on C17 axial; S20 on C19 equatorial; C3 on C4 axial; C7 on C6 equatorial; C18 on C17 equatorial	0.094
5	N5-C6-C7-N8 -68°; C6-C7-N8-C9 84°; C7-N8-C9-C10 -165°; C18-C19-S20-H45 -156°; C1 on N2 equatorial; N5 on C4 equatorial; C16 on C17 axial; S20 on C19 equatorial; C3 on C4 axial; C7 on C6 equatorial; C18 on C17 equatorial	0.101

**CN1C[C@@H]2N[C@@H](CNc3ccccc3)CC[C@H]2C[C@@H]1S**

conformer	shape	energy above the lowest (eV)
1	N5-C6-C7-N8 -50°; C6-C7-N8-C9 -59°; C7-N8-C9-C10 152°; C18-C19-S20-H45 159°	0.000
2	N5-C6-C7-N8 58°; C6-C7-N8-C9 87°; C7-N8-C9-C10 39°; C18-C19-S20-H45 161°	0.028
3	N5-C6-C7-N8 -50°; C6-C7-N8-C9 179°; C7-N8-C9-C10 -161°; C18-C19-S20-H45 160°	0.034
4	N5-C6-C7-N8 -61°; C6-C7-N8-C9 115°; C7-N8-C9-C10 -34°; C18-C19-S20-H45 -50°	0.080
5	N5-C6-C7-N8 -171°; C6-C7-N8-C9 91°; C7-N8-C9-C10 163°; C18-C19-S20-H45 -49°	0.082

**CN1C[C@@H]2N[C@@H](CNc3ccccc3)CC[C@H]2C[C@H]1S**

conformer	shape	energy above the lowest (eV)
1	N5-C6-C7-N8 -59°; C6-C7-N8-C9 78°; C7-N8-C9-C10 -137°; C18-C19-S20-H45 60°; C1 on N2 equatorial; N5 on C4 equatorial; C16 on C17 equatorial; S20 on C19 equatorial; C3 on C4 equatorial; C7 on C6 axial; C18 on C17 equatorial	0.000
2	N5-C6-C7-N8 -170°; C6-C7-N8-C9 179°; C7-N8-C9-C10 -164°; C18-C19-S20-H45 59°; C1 on N2 equatorial; N5 on C4 equatorial; C16 on C17 equatorial; S20 on C19 equatorial; C3 on C4 equatorial; C7 on C6 axial; C18 on C17 equatorial	0.069
3	N5-C6-C7-N8 -53°; C6-C7-N8-C9 -90°; C7-N8-C9-C10 17°; C18-C19-S20-H45 -73°; C1 on N2 equatorial; N5 on C4 equatorial; C16 on C17 equatorial; S20 on C19 equatorial; C3 on C4 equatorial; C7 on C6 axial; C18 on C17 equatorial	0.089
4	N5-C6-C7-N8 -61°; C6-C7-N8-C9 178°; C7-N8-C9-C10 -19°; C18-C19-S20-H45 -77°; C1 on N2 equatorial; N5 on C4 equatorial; C16 on C17 equatorial; S20 on C19 equatorial; C3 on C4 equatorial; C7 on C6 axial; C18 on C17 equatorial	0.098
5	N5-C6-C7-N8 -172°; C6-C7-N8-C9 63°; C7-N8-C9-C10 25°; C18-C19-S20-H45 -66°; C1 on N2 equatorial; N5 on C4 equatorial; C16 on C17 equatorial; S20 on C19 equatorial; C3 on C4 equatorial; C7 on C6 axial; C18 on C17 equatorial	0.149